**Electron affinities of radicals, computed (gas phase, 298.15 K, ±0.5 kcal/mol)**

| radical | anion | electron affinity (kcal/mol) |
| --- | --- | --- |
| [CH2]C(=O)CC(C)CSC | [CH2-]C(=O)CC(C)CSC | 49.2 |
| CC(=O)C1=CC[CH]S1(=O)=O | CC(=O)C1=CC[CH-]S1(=O)=O | 49.6 |
| [CH2]C(=O)C1=CCCS1(=O)=O | [CH2-]C(=O)C1=CCCS1(=O)=O | 56.1 |